Computed conformers (gas phase, atoms numbered as in the SMILES, hydrogens last, ±0.004 eV):

CC[C@H]1C[C@H](/N=C/c2c[nH]c3c(NN)cccc23)CO[C@H]1N(C)C

conformer,shape,energy above the lowest (eV)
1,C1-C2-C3-C4 -62°; C4-C5-N6-C7 119°; N6-C7-C8-C9 -179°; C11-C12-N13-N14 41°; C12-N13-N14-H38 -161°; C2 on C3 axial; N6 on C5 equatorial; N22 on C21 equatorial,0.000
2,C1-C2-C3-C4 170°; C4-C5-N6-C7 128°; N6-C7-C8-C9 179°; C11-C12-N13-N14 -41°; C12-N13-N14-H38 -81°,0.041
3,C1-C2-C3-C4 53°; C4-C5-N6-C7 117°; N6-C7-C8-C9 179°; C11-C12-N13-N14 170°; C12-N13-N14-H38 81°; C2 on C3 axial; N6 on C5 equatorial; N22 on C21 equatorial,0.046
4,C1-C2-C3-C4 59°; C4-C5-N6-C7 -56°; N6-C7-C8-C9 179°; C11-C12-N13-N14 -41°; C12-N13-N14-H38 161°; C2 on C3 axial; N6 on C5 equatorial; N22 on C21 equatorial,0.046
5,C1-C2-C3-C4 -65°; C4-C5-N6-C7 116°; N6-C7-C8-C9 1°; C11-C12-N13-N14 -79°; C12-N13-N14-H38 89°; C2 on C3 axial; N6 on C5 equatorial; N22 on C21 equatorial,0.182

CC[C@H]1C[C@H](/N=C/c2c[nH]c3c(NN)cccc23)CO[C@@H]1N(C)C

conformer,shape,energy above the lowest (eV)
1,C1-C2-C3-C4 155°; C4-C5-N6-C7 6°; N6-C7-C8-C9 -4°; C11-C12-N13-N14 -40°; C12-N13-N14-H38 -82°; C2 on C3 equatorial; N6 on C5 axial; N22 on C21 equatorial,0.000
2,C1-C2-C3-C4 155°; C4-C5-N6-C7 119°; N6-C7-C8-C9 -4°; C11-C12-N13-N14 168°; C12-N13-N14-H38 82°; C2 on C3 equatorial; N6 on C5 axial; N22 on C21 equatorial,0.001
3,C1-C2-C3-C4 -69°; C4-C5-N6-C7 12°; N6-C7-C8-C9 -180°; C11-C12-N13-N14 169°; C12-N13-N14-H38 82°; C2 on C3 equatorial; N6 on C5 axial; N22 on C21 equatorial,0.015
4,C1-C2-C3-C4 167°; C4-C5-N6-C7 112°; N6-C7-C8-C9 179°; C11-C12-N13-N14 41°; C12-N13-N14-H38 -161°,0.026
5,C1-C2-C3-C4 73°; C4-C5-N6-C7 -69°; N6-C7-C8-C9 179°; C11-C12-N13-N14 -41°; C12-N13-N14-H38 161°,0.161

N#Cc1ccc([C@H]2C(=O)OC[C@H]2O)cc1

conformer,shape,energy above the lowest (eV)
1,C5-C6-C7-C8 -32°; C11-C12-O13-H22 166°,0.000
2,C5-C6-C7-C8 143°; C11-C12-O13-H22 -70°,0.080
3,C5-C6-C7-C8 160°; C11-C12-O13-H22 69°,0.081
4,C5-C6-C7-C8 -141°; C11-C12-O13-H22 -60°,0.138
5,C5-C6-C7-C8 -91°; C11-C12-O13-H22 -170°,0.185

C=C[C@H](CC=O)COC

conformer,shape,energy above the lowest (eV)
1,C1-C2-C3-C4 -115°; C2-C3-C4-C5 169°; C3-C4-C5-O6 -5°; C2-C3-C7-O8 66°; C3-C7-O8-C9 -178°,0.000
2,C1-C2-C3-C4 -117°; C2-C3-C4-C5 -64°; C3-C4-C5-O6 3°; C2-C3-C7-O8 176°; C3-C7-O8-C9 -179°,0.015
3,C1-C2-C3-C4 -125°; C2-C3-C4-C5 167°; C3-C4-C5-O6 -53°; C2-C3-C7-O8 173°; C3-C7-O8-C9 82°,0.030
4,C1-C2-C3-C4 -121°; C2-C3-C4-C5 65°; C3-C4-C5-O6 -130°; C2-C3-C7-O8 -178°; C3-C7-O8-C9 -179°,0.032
5,C1-C2-C3-C4 4°; C2-C3-C4-C5 169°; C3-C4-C5-O6 -7°; C2-C3-C7-O8 71°; C3-C7-O8-C9 -178°,0.037

COC(=O)c1ccc(C(C)=O)s1

conformer,shape,energy above the lowest (eV)
1,C1-O2-C3-O4 0°; O2-C3-C5-C6 -180°; C7-C8-C9-C10 0°,0.000
2,C1-O2-C3-O4 0°; O2-C3-C5-C6 0°; C7-C8-C9-C10 0°,0.020
3,C1-O2-C3-O4 0°; O2-C3-C5-C6 -179°; C7-C8-C9-C10 -179°,0.027
4,C1-O2-C3-O4 0°; O2-C3-C5-C6 0°; C7-C8-C9-C10 180°,0.033

C1CN[C@H]2CCC[C@H]3CCC[C@]32OC1

conformer,shape,energy above the lowest (eV)
1,N3 on C4 equatorial; C9 on C8 equatorial; C11 on C12 axial; O13 on C12 equatorial,0.000
2,N3 on C4 equatorial; C9 on C8 equatorial; C11 on C12 axial; O13 on C12 equatorial,0.044